## Bond strengths, computed (gas phase, 298.15 K, ±0.5 kcal/mol)

### C=CC1CCC(c2ccccc2)C1

| bond | radicals formed | bond dissociation enthalpy (kcal/mol) |
| --- | --- | --- |
| C-H | C=C[C]1CCC(c2ccccc2)C1 + [H] | 82.0 |
| C-H | C=CC1CC[C](c2ccccc2)C1 + [H] | 83.7 |
| C-H | C=CC1C[CH]C(c2ccccc2)C1 + [H] | 96.1 |
| C-H | C=CC1[CH]C(c2ccccc2)CC1 + [H] | 96.5 |
| C-C | [CH]=C + [CH]1CCC(c2ccccc2)C1 | 97.3 |
| C-H | C=CC1[CH]CC(c2ccccc2)C1 + [H] | 97.3 |
| C-C | C=CC1C[CH]CC1 + [c]1ccccc1 | 99.0 |
| C-H | C=[C]C1CCC(c2ccccc2)C1 + [H] | 108.1 |
| C-H | [CH]=CC1CCC(c2ccccc2)C1 + [H] | 111.2 |
| C-H | C=CC1CCC(c2[c]cccc2)C1 + [H] | 112.1 |
| C-H | C=CC1CCC(c2c[c]ccc2)C1 + [H] | 112.4 |
| C-H | C=CC1CCC(c2cc[c]cc2)C1 + [H] | 112.9 |

### CC(=O)C1CCC(C(C)C)C1

| bond | radicals formed | bond dissociation enthalpy (kcal/mol) |
| --- | --- | --- |
| C-C | C[C]=O + CC(C)C1C[CH]CC1 | 80.4 |
| C-C | [CH3] + CC(C)C1CCC([C]=O)C1 | 84.3 |
| C-C | CC(=O)C1C[CH]CC1 + C[CH]C | 85.1 |
| C-H | CC(=O)[C]1CCC(C(C)C)C1 + [H] | 86.4 |
| C-C | C[CH]C1CCC(C(C)=O)C1 + [CH3] | 88.4 |
| C-H | CC(=O)C1CC[C](C(C)C)C1 + [H] | 95.8 |
| C-H | CC(=O)C1[CH]CC(C(C)C)C1 + [H] | 96.1 |
| C-H | [CH2]C(=O)C1CCC(C(C)C)C1 + [H] | 96.3 |
| C-H | CC(=O)C1[CH]C(C(C)C)CC1 + [H] | 96.9 |
| C-H | CC(=O)C1C[CH]C(C(C)C)C1 + [H] | 97.6 |
| C-H | C[C](C)C1CCC(C(C)=O)C1 + [H] | 97.6 |
| C-H | [CH2]C(C)C1CCC(C(C)=O)C1 + [H] | 101.8 |

### CC(=O)C1CCC(F)C1

| bond | radicals formed | bond dissociation enthalpy (kcal/mol) |
| --- | --- | --- |
| C-C | C[C]=O + FC1C[CH]CC1 | 81.1 |
| C-C | [CH3] + O=[C]C1CCC(F)C1 | 84.8 |
| C-H | CC(=O)[C]1CCC(F)C1 + [H] | 87.8 |
| C-H | [CH2]C(=O)C1CCC(F)C1 + [H] | 96.4 |
| C-H | CC(=O)C1[CH]CC(F)C1 + [H] | 97.6 |
| C-H | CC(=O)C1C[CH]C(F)C1 + [H] | 99.1 |
| C-H | CC(=O)C1[CH]C(F)CC1 + [H] | 99.2 |
| C-H | CC(=O)C1CC[C](F)C1 + [H] | 99.9 |
| C-F | CC(=O)C1C[CH]CC1 + [F] | 113.9 |

### CC(=O)C1CCC(N)C1

| bond | radicals formed | bond dissociation enthalpy (kcal/mol) |
| --- | --- | --- |
| C-C | C[C]=O + NC1C[CH]CC1 | 81.2 |
| C-C | [CH3] + NC1CCC([C]=O)C1 | 84.1 |
| C-N | CC(=O)C1C[CH]CC1 + [NH2] | 85.0 |
| C-H | CC(=O)[C]1CCC(N)C1 + [H] | 86.7 |
| C-H | CC(=O)C1CC[C](N)C1 + [H] | 91.3 |
| C-H | CC(=O)C1[CH]CC(N)C1 + [H] | 96.4 |
| C-H | [CH2]C(=O)C1CCC(N)C1 + [H] | 96.4 |
| C-H | CC(=O)C1[CH]C(N)CC1 + [H] | 98.5 |
| C-H | CC(=O)C1C[CH]C(N)C1 + [H] | 98.6 |
| N-H | CC(=O)C1CCC([NH])C1 + [H] | 100.5 |

### CC(=O)NC1CCC(C(F)(F)F)C1

| bond | radicals formed | bond dissociation enthalpy (kcal/mol) |
| --- | --- | --- |
| C-C | [CH3] + O=[C]NC1CCC(C(F)(F)F)C1 | 88.6 |
| C-H | CC(=O)N[C]1CCC(C(F)(F)F)C1 + [H] | 93.6 |
| C-N | CC([NH])=O + FC(F)(F)C1C[CH]CC1 | 94.4 |
| C-N | C[C]=O + [NH]C1CCC(C(F)(F)F)C1 | 97.0 |
| C-H | CC(=O)NC1[CH]CC(C(F)(F)F)C1 + [H] | 98.4 |
| C-H | CC(=O)NC1CC[C](C(F)(F)F)C1 + [H] | 98.4 |
| C-H | [CH2]C(=O)NC1CCC(C(F)(F)F)C1 + [H] | 98.4 |
| C-H | CC(=O)NC1C[CH]C(C(F)(F)F)C1 + [H] | 98.5 |
| C-H | CC(=O)NC1[CH]C(C(F)(F)F)CC1 + [H] | 98.8 |
| C-C | CC(=O)NC1C[CH]CC1 + F[C](F)F | 99.2 |
| N-H | CC(=O)[N]C1CCC(C(F)(F)F)C1 + [H] | 107.5 |
| C-F | CC(=O)NC1CCC([C](F)F)C1 + [F] | 128.0 |

### CC(=O)NC1CCC(C=O)C1

| bond | radicals formed | bond dissociation enthalpy (kcal/mol) |
| --- | --- | --- |
| C-C | CC(=O)NC1C[CH]CC1 + [CH]=O | 82.8 |
| C-H | CC(=O)NC1CC[C](C=O)C1 + [H] | 88.3 |
| C-C | [CH3] + O=[C]NC1CCC(C=O)C1 | 88.5 |
| C-H | CC(=O)NC1CCC([C]=O)C1 + [H] | 90.3 |
| C-H | CC(=O)N[C]1CCC(C=O)C1 + [H] | 94.4 |
| C-N | CC([NH])=O + O=CC1C[CH]CC1 | 96.2 |
| C-H | CC(=O)NC1C[CH]C(C=O)C1 + [H] | 96.5 |
| C-N | C[C]=O + [NH]C1CCC(C=O)C1 | 98.3 |
| C-H | CC(=O)NC1[CH]CC(C=O)C1 + [H] | 98.3 |
| C-H | [CH2]C(=O)NC1CCC(C=O)C1 + [H] | 99.3 |
| C-H | CC(=O)NC1[CH]C(C=O)CC1 + [H] | 99.5 |
| N-H | CC(=O)[N]C1CCC(C=O)C1 + [H] | 109.3 |

### CC(=O)NC1CCC(F)C1

| bond | radicals formed | bond dissociation enthalpy (kcal/mol) |
| --- | --- | --- |
| C-C | [CH3] + O=[C]NC1CCC(F)C1 | 88.4 |
| C-H | CC(=O)N[C]1CCC(F)C1 + [H] | 93.5 |
| C-N | CC([NH])=O + FC1C[CH]CC1 | 94.5 |
| C-H | CC(=O)NC1C[CH]C(F)C1 + [H] | 97.4 |
| C-N | C[C]=O + [NH]C1CCC(F)C1 | 97.5 |
| C-H | CC(=O)NC1[CH]CC(F)C1 + [H] | 97.9 |
| C-H | [CH2]C(=O)NC1CCC(F)C1 + [H] | 98.4 |
| C-H | CC(=O)NC1CC[C](F)C1 + [H] | 100.0 |
| C-H | CC(=O)NC1[CH]C(F)CC1 + [H] | 100.5 |
| N-H | CC(=O)[N]C1CCC(F)C1 + [H] | 107.7 |
| C-F | CC(=O)NC1C[CH]CC1 + [F] | 113.6 |

### CC(=O)NC1CCC(N)C1

| bond | radicals formed | bond dissociation enthalpy (kcal/mol) |
| --- | --- | --- |
| C-N | CC(=O)NC1C[CH]CC1 + [NH2] | 86.2 |
| C-C | [CH3] + NC1CCC(N[C]=O)C1 | 87.9 |
| C-H | CC(=O)NC1CC[C](N)C1 + [H] | 92.6 |
| C-H | CC(=O)N[C]1CCC(N)C1 + [H] | 95.1 |
| C-N | CC([NH])=O + NC1C[CH]CC1 | 96.1 |
| C-H | CC(=O)NC1C[CH]C(N)C1 + [H] | 97.5 |
| C-H | CC(=O)NC1[CH]CC(N)C1 + [H] | 97.6 |
| C-N | C[C]=O + [NH]C1CCC(N)C1 | 98.6 |
| N-H | CC(=O)NC1CCC([NH])C1 + [H] | 100.5 |
| C-H | CC(=O)NC1[CH]C(N)CC1 + [H] | 100.7 |
| C-H | [CH2]C(=O)NC1CCC(N)C1 + [H] | 101.7 |
| N-H | CC(=O)[N]C1CCC(N)C1 + [H] | 109.5 |